Conformers of O/N=C/c1nc(CCc2ccncc2)c[nH]1 (calculated, isolated molecules, atoms numbered as in the SMILES, hydrogens last, ±0.1 kcal/mol)

| conformer | shape | relative energy (kcal/mol) |
| --- | --- | --- |
| 1 | H17-O1-N2-C3 -179°; N2-C3-C4-N5 -179°; N5-C6-C7-C8 63°; C6-C7-C8-C9 62°; C7-C8-C9-C10 -89° | 0.00 |
| 2 | H17-O1-N2-C3 179°; N2-C3-C4-N5 179°; N5-C6-C7-C8 -65°; C6-C7-C8-C9 -61°; C7-C8-C9-C10 92° | 0.01 |
| 3 | H17-O1-N2-C3 -179°; N2-C3-C4-N5 -178°; N5-C6-C7-C8 64°; C6-C7-C8-C9 -177°; C7-C8-C9-C10 88° | 1.15 |
| 4 | H17-O1-N2-C3 180°; N2-C3-C4-N5 -180°; N5-C6-C7-C8 177°; C6-C7-C8-C9 180°; C7-C8-C9-C10 85° | 2.05 |
| 5 | H17-O1-N2-C3 180°; N2-C3-C4-N5 179°; N5-C6-C7-C8 -60°; C6-C7-C8-C9 -177°; C7-C8-C9-C10 -31° | 2.18 |